Bond dissociation enthalpies, computed (isolated molecules, 298.15 K, machine-learned potential, ±0.5 kcal/mol)

**O=C(O)CC(O)O**

bond: radicals formed | bond dissociation enthalpy (kcal/mol)
O-H: [O]C(=O)CC(O)O + hydrogen atom ([H]) | 111.7
C-O: O=[C]CC(O)O + hydroxyl radical ([OH]) | 110.8
O-H: [O]C(O)CC(=O)O + hydrogen atom ([H]) | 108.6
C-O: O=C(O)C[CH]O + hydroxyl radical ([OH]) | 99.3
C-H: O=C(O)[CH]C(O)O + hydrogen atom ([H]) | 98.5
C-C: O=[C]O + [CH2]C(O)O | 95.5
C-H: O=C(O)C[C](O)O + hydrogen atom ([H]) | 94.5
C-C: [CH2]C(=O)O + O[CH]O | 89.0

**O=C(O)CCC(O)CO**

O-H: [O]C(=O)CCC(O)CO + hydrogen atom ([H]) | 110.9
C-O: O=[C]CCC(O)CO + hydroxyl radical ([OH]) | 110.8
O-H: [O]C(CO)CCC(=O)O + hydrogen atom ([H]) | 107.0
O-H: [O]CC(O)CCC(=O)O + hydrogen atom ([H]) | 106.5
C-H: O=C(O)C[CH]C(O)CO + hydrogen atom ([H]) | 100.2
C-O: O=C(O)CC[CH]CO + hydroxyl radical ([OH]) | 98.3
C-O: [CH2]C(O)CCC(=O)O + hydroxyl radical ([OH]) | 97.3
C-H: O=C(O)CCC(O)[CH]O + hydrogen atom ([H]) | 95.6
C-C: O=[C]O + [CH2]CC(O)CO | 94.6
C-H: O=C(O)CC[C](O)CO + hydrogen atom ([H]) | 94.6
C-H: O=C(O)[CH]CC(O)CO + hydrogen atom ([H]) | 94.4
C-C: [CH2]C(=O)O + [CH2]C(O)CO | 88.3
C-C: [CH2]CC(=O)O + O[CH]CO | 88.1
C-C: O=C(O)CC[CH]O + [CH2]O | 84.0

**O=CCC(O)C(F)(F)F**

C-F: O=CCC(O)[C](F)F + fluorine atom ([F]) | 127.6
O-H: [O]C(CC=O)C(F)(F)F + hydrogen atom ([H]) | 109.7
C-O: O=CC[CH]C(F)(F)F + hydroxyl radical ([OH]) | 96.2
C-H: O=CC[C](O)C(F)(F)F + hydrogen atom ([H]) | 94.8
C-C: O=CC[CH]O + F[C](F)F | 94.2
C-H: O=C[CH]C(O)C(F)(F)F + hydrogen atom ([H]) | 93.9
C-H: O=[C]CC(O)C(F)(F)F + hydrogen atom ([H]) | 91.1
C-C: formyl radical ([CH]=O) + [CH2]C(O)C(F)(F)F | 85.1
C-C: [CH2]C=O + O[CH]C(F)(F)F | 81.4

**O=CCC(O)C(F)F**

C-F: O=CCC(O)[CH]F + fluorine atom ([F]) | 121.7
O-H: [O]C(CC=O)C(F)F + hydrogen atom ([H]) | 109.9
C-H: O=CCC(O)[C](F)F + hydrogen atom ([H]) | 103.4
C-O: O=CC[CH]C(F)F + hydroxyl radical ([OH]) | 97.1
C-H: O=CC[C](O)C(F)F + hydrogen atom ([H]) | 94.0
C-H: O=C[CH]C(O)C(F)F + hydrogen atom ([H]) | 93.6
C-C: O=CC[CH]O + F[CH]F | 90.9
C-H: O=[C]CC(O)C(F)F + hydrogen atom ([H]) | 90.8
C-C: formyl radical ([CH]=O) + [CH2]C(O)C(F)F | 85.1
C-C: [CH2]C=O + O[CH]C(F)F | 82.4